## Bond lengths and angles, calculated (gas phase, atoms numbered as in the SMILES, hydrogens last)

### C#C[C@@H]1[C@H](NC(C)=O)C[C@@H]1N(N)COC=C

bond: length (Å)
- C1#C2: 1.207
- C2-C3: 1.453
- C3-C4: 1.567
- C4-N5: 1.428
- N5-C6: 1.368
- C6-C7: 1.508
- C6=O8: 1.217
- C4-C9: 1.537
- C9-C10: 1.539
- C10-N11: 1.445
- N11-N12: 1.422
- N11-C13: 1.419
- C13-O14: 1.434
- O14-C15: 1.352
- C15=C16: 1.335
- C10-C3: 1.557
- C1-H17: 1.062
- C3-H18: 1.088
- C4-H19: 1.086
- N5-H20: 1.006
- C7-H21: 1.085
- C7-H22: 1.090
- C7-H23: 1.088
- C9-H24: 1.091
- C9-H25: 1.087
- C10-H26: 1.096
- N12-H27: 1.012
- N12-H28: 1.018
- C13-H29: 1.092
- C13-H30: 1.089
- C15-H31: 1.081
- C16-H32: 1.078
- C16-H33: 1.078

angle: value (degrees)
- C1-C2-C3: 178.0
- C2-C3-C4: 112.5
- C2-C3-C10: 113.8
- C4-C3-C10: 86.4
- C3-C4-N5: 118.8
- C3-C4-C9: 88.9
- N5-C4-C9: 119.0
- C4-N5-C6: 121.9
- N5-C6-C7: 114.7
- N5-C6-O8: 122.7
- C7-C6-O8: 122.6
- C4-C9-C10: 88.0
- C9-C10-N11: 116.8
- C9-C10-C3: 89.2

### C#C[C@@H]1[C@@H]2C[C@@H](C)[C@H]2CC[C@@H]1NC(C)=O

bond: length (Å)
- C1#C2: 1.207
- C2-C3: 1.464
- C3-C4: 1.521
- C4-C5: 1.540
- C5-C6: 1.564
- C6-C7: 1.517
- C6-C8: 1.553
- C8-C9: 1.510
- C9-C10: 1.539
- C10-C11: 1.541
- C11-N12: 1.448
- N12-C13: 1.359
- C13-C14: 1.509
- C13=O15: 1.220
- C11-C3: 1.551
- C8-C4: 1.523
- C1-H16: 1.062
- C3-H17: 1.093
- C4-H18: 1.093
- C5-H19: 1.089
- C5-H20: 1.090
- C6-H21: 1.090
- C7-H22: 1.090
- C7-H23: 1.090
- C7-H24: 1.090
- C8-H25: 1.095
- C9-H26: 1.093
- C9-H27: 1.091
- C10-H28: 1.094
- C10-H29: 1.090
- C11-H30: 1.091
- N12-H31: 1.006
- C14-H32: 1.088
- C14-H33: 1.089
- C14-H34: 1.086

angle: value (degrees)
- C1-C2-C3: 178.3
- C2-C3-C4: 112.9
- C2-C3-C11: 111.5
- C4-C3-C11: 104.4
- C3-C4-C5: 130.6
- C3-C4-C8: 113.1
- C5-C4-C8: 88.1
- C4-C5-C6: 87.0
- C5-C6-C7: 113.9
- C5-C6-C8: 86.2
- C7-C6-C8: 115.5
- C6-C8-C9: 131.6
- C6-C8-C4: 88.0
- C9-C8-C4: 112.0

### C#C[C@@H]1[C@@H]2C[C@H](C)[C@@H]2CC[C@H]1NC(C)=O

bond: length (Å)
- C1#C2: 1.206
- C2-C3: 1.464
- C3-C4: 1.529
- C4-C5: 1.542
- C5-C6: 1.547
- C6-C7: 1.513
- C6-C8: 1.555
- C8-C9: 1.527
- C9-C10: 1.523
- C10-C11: 1.524
- C11-N12: 1.452
- N12-C13: 1.360
- C13-C14: 1.509
- C13=O15: 1.219
- C11-C3: 1.531
- C8-C4: 1.551
- C1-H16: 1.062
- C3-H17: 1.097
- C4-H18: 1.091
- C5-H19: 1.088
- C5-H20: 1.091
- C6-H21: 1.092
- C7-H22: 1.091
- C7-H23: 1.089
- C7-H24: 1.090
- C8-H25: 1.091
- C9-H26: 1.092
- C9-H27: 1.090
- C10-H28: 1.088
- C10-H29: 1.095
- C11-H30: 1.094
- N12-H31: 1.005
- C14-H32: 1.088
- C14-H33: 1.088
- C14-H34: 1.087

angle: value (degrees)
- C1-C2-C3: 179.0
- C2-C3-C4: 110.9
- C2-C3-C11: 111.8
- C4-C3-C11: 112.1
- C3-C4-C5: 121.8
- C3-C4-C8: 119.0
- C5-C4-C8: 88.4
- C4-C5-C6: 87.3
- C5-C6-C7: 119.8
- C5-C6-C8: 88.0
- C7-C6-C8: 121.1
- C6-C8-C9: 114.5
- C6-C8-C4: 86.7
- C9-C8-C4: 112.5

### C#C[C@@H]1[C@@H]2C[C@H](C)[C@H]2CC[C@H]1NC(C)=O

bond: length (Å)
- C1#C2: 1.206
- C2-C3: 1.461
- C3-C4: 1.520
- C4-C5: 1.539
- C5-C6: 1.561
- C6-C7: 1.511
- C6-C8: 1.545
- C8-C9: 1.510
- C9-C10: 1.542
- C10-C11: 1.537
- C11-N12: 1.453
- N12-C13: 1.359
- C13-C14: 1.509
- C13=O15: 1.219
- C11-C3: 1.561
- C8-C4: 1.523
- C1-H16: 1.062
- C3-H17: 1.091
- C4-H18: 1.094
- C5-H19: 1.091
- C5-H20: 1.088
- C6-H21: 1.093
- C7-H22: 1.090
- C7-H23: 1.091
- C7-H24: 1.091
- C8-H25: 1.097
- C9-H26: 1.091
- C9-H27: 1.095
- C10-H28: 1.091
- C10-H29: 1.091
- C11-H30: 1.090
- N12-H31: 1.003
- C14-H32: 1.086
- C14-H33: 1.088
- C14-H34: 1.088

angle: value (degrees)
- C1-C2-C3: 178.7
- C2-C3-C4: 112.4
- C2-C3-C11: 110.6
- C4-C3-C11: 105.4
- C3-C4-C5: 130.8
- C3-C4-C8: 113.1
- C5-C4-C8: 87.7
- C4-C5-C6: 86.5
- C5-C6-C7: 119.2
- C5-C6-C8: 86.2
- C7-C6-C8: 119.2
- C6-C8-C9: 131.5
- C6-C8-C4: 87.6
- C9-C8-C4: 112.2

### C#C[C@@H]1[C@@H](NC(C)=O)[N@@]1P(C)C

bond: length (Å)
- C1#C2: 1.205
- C2-C3: 1.441
- C3-C4: 1.479
- C4-N5: 1.422
- N5-C6: 1.368
- C6-C7: 1.507
- C6=O8: 1.216
- C4-N9: 1.465
- N9-P10: 1.748
- P10-C11: 1.825
- P10-C12: 1.826
- N9-C3: 1.480
- C1-H13: 1.061
- C3-H14: 1.088
- C4-H15: 1.079
- N5-H16: 1.003
- C7-H17: 1.085
- C7-H18: 1.089
- C7-H19: 1.088
- C11-H20: 1.090
- C11-H21: 1.090
- C11-H22: 1.090
- C12-H23: 1.089
- C12-H24: 1.089
- C12-H25: 1.090

angle: value (degrees)
- C1-C2-C3: 179.4
- C2-C3-C4: 122.3
- C2-C3-N9: 117.5
- C4-C3-N9: 59.3
- C3-C4-N5: 118.1
- C3-C4-N9: 60.4
- N5-C4-N9: 121.9
- C4-N5-C6: 120.8
- N5-C6-C7: 115.1
- N5-C6-O8: 121.9
- C7-C6-O8: 123.0
- C4-N9-P10: 117.8
- C4-N9-C3: 60.3
- P10-N9-C3: 115.2

### C#C[C@@H]1[C@@H](NC(C)=O)[N@]1P(C)C

bond: length (Å)
- C1#C2: 1.206
- C2-C3: 1.441
- C3-C4: 1.489
- C4-N5: 1.422
- N5-C6: 1.363
- C6-C7: 1.508
- C6=O8: 1.216
- C4-N9: 1.445
- N9-P10: 1.755
- P10-C11: 1.827
- P10-C12: 1.829
- N9-C3: 1.487
- C1-H13: 1.062
- C3-H14: 1.082
- C4-H15: 1.083
- N5-H16: 1.004
- C7-H17: 1.087
- C7-H18: 1.088
- C7-H19: 1.088
- C11-H20: 1.089
- C11-H21: 1.090
- C11-H22: 1.090
- C12-H23: 1.090
- C12-H24: 1.091
- C12-H25: 1.089

angle: value (degrees)
- C1-C2-C3: 178.7
- C2-C3-C4: 120.4
- C2-C3-N9: 120.9
- C4-C3-N9: 58.1
- C3-C4-N5: 121.3
- C3-C4-N9: 60.9
- N5-C4-N9: 114.0
- C4-N5-C6: 121.7
- N5-C6-C7: 115.5
- N5-C6-O8: 121.9
- C7-C6-O8: 122.6
- C4-N9-P10: 117.0
- C4-N9-C3: 61.0
- P10-N9-C3: 118.4